Distorted molecules: calculated forces (kcal/mol/Å, ±0.2) and positions (Å); atoms in the order of the SMILES, hydrogens last

CS(=O)(=O)N(CCl)C(=O)O

Energy above the relaxed shape: 59.2 kcal/mol

{"atoms": ["C", "S", "O", "O", "N", "C", "Cl", "C", "O", "O", "H", "H", "H", "H", "H", "H"],
 "forces": [[-0.1, 0.2, -1.0], [-3.8, -10.1, 5.7], [-1.0, 2.3, -1.7], [-0.2, 2.9, -2.3], [-10.4, 28.4, -31.7], [7.9, 0.5, -3.1], [-1.3, 0.7, 2.5], [49.6, 88.2, -108.6], [-69.4, -129.3, 160.5], [28.7, 18.0, -24.7], [0.3, 0.1, -0.3], [0.2, 0.1, -0.1], [0.0, 0.7, 0.4], [-0.5, -0.4, 0.4], [-2.1, 0.9, -1.4], [2.1, -3.2, 5.3]],
 "positions": [[-0.398, -1.91, -0.01], [-0.207, -0.542, 1.075], [0.912, -0.765, 1.918], [-1.493, -0.244, 1.634], [0.183, 0.742, 0.088], [1.573, 0.957, -0.22], [2.166, -0.088, -1.553], [-0.752, 1.45, -0.733], [-0.244, 2.372, -1.875], [-2.033, 1.274, -0.449], [0.549, -2.089, -0.509], [-1.185, -1.681, -0.724], [-0.681, -2.755, 0.613], [2.173, 0.73, 0.65], [1.692, 1.978, -0.553], [-2.139, 0.785, 0.387]]}

CC(=O)N/C=N\C(=O)Cc1ccco1

Energy above the relaxed shape: 212.0 kcal/mol

{"atoms": ["C", "C", "O", "N", "C", "N", "C", "O", "C", "C", "C", "C", "C", "O", "H", "H", "H", "H", "H", "H", "H", "H", "H", "H"],
 "forces": [[167.5, -93.0, -138.4], [-82.1, 22.2, 107.2], [22.1, 1.4, -78.2], [119.3, 78.4, 126.6], [-172.7, -64.8, -225.1], [20.0, 5.0, 124.4], [25.9, -19.4, 4.2], [-53.5, -16.3, -55.7], [-59.1, 168.9, -398.9], [-7.0, -33.9, 570.2], [-145.3, 132.0, -289.7], [161.8, -115.5, 23.7], [-116.3, 82.1, -5.1], [-21.6, -37.4, -27.7], [-50.6, 58.1, 51.7], [-31.0, -8.1, 64.3], [-27.5, 42.0, -6.2], [12.6, -31.6, -48.3], [41.7, 0.7, 77.0], [51.0, -27.2, 23.6], [15.9, -54.5, -55.0], [56.9, -36.4, 17.7], [-21.2, 5.6, 79.9], [93.0, -58.4, 57.9]],
 "positions": [[3.025, 2.674, -1.667], [2.269, 1.816, -2.64], [2.046, 1.945, -3.771], [1.355, 1.023, -1.822], [0.329, 0.509, -2.254], [-0.755, -0.116, -1.9], [-0.674, -0.255, -0.392], [0.169, 0.246, 0.401], [-1.694, -1.376, 0.168], [-1.68, -1.549, 1.35], [-2.43, -1.195, 2.697], [-2.07, -1.808, 3.722], [-0.824, -2.445, 3.221], [-0.547, -2.141, 1.973], [2.63, 3.378, -1.091], [3.757, 3.137, -2.546], [3.714, 1.885, -1.147], [1.285, 1.326, -0.775], [0.097, 0.601, -3.54], [-2.746, -0.946, -0.249], [-1.526, -2.252, -0.317], [-3.425, -0.524, 2.511], [-2.115, -1.511, 4.676], [-0.247, -2.897, 3.858]]}